**Conformers (computed, isolated molecules, atoms numbered as in the SMILES, hydrogens last, from a machine-learned potential, ±0.4 kJ/mol)**

**CS[C@H](O)/C=C/c1ccccc1**

conformer: shape, ΔE (kJ/mol)
- 1: C1-S2-C3-O4 66°; S2-C3-O4-H17 47°; S2-C3-C5-C6 117°; C5-C6-C7-C8 -168°, 0.0
- 2: C1-S2-C3-O4 -64°; S2-C3-O4-H17 -55°; S2-C3-C5-C6 130°; C5-C6-C7-C8 -161°, 2.7
- 3: C1-S2-C3-O4 -60°; S2-C3-O4-H17 -56°; S2-C3-C5-C6 -121°; C5-C6-C7-C8 -16°, 7.2
- 4: C1-S2-C3-O4 68°; S2-C3-O4-H17 46°; S2-C3-C5-C6 -102°; C5-C6-C7-C8 -9°, 7.4
- 5: C1-S2-C3-O4 70°; S2-C3-O4-H17 45°; S2-C3-C5-C6 -90°; C5-C6-C7-C8 -162°, 8.1

**CS[C@H](O)/C=C\c1ccccc1**

- 1: C1-S2-C3-O4 -61°; S2-C3-O4-H17 -55°; S2-C3-C5-C6 -104°; C5-C6-C7-C8 -144°, 0.0
- 2: C1-S2-C3-O4 68°; S2-C3-O4-H17 48°; S2-C3-C5-C6 -99°; C5-C6-C7-C8 -143°, 1.1
- 3: C1-S2-C3-O4 61°; S2-C3-O4-H17 47°; S2-C3-C5-C6 -132°; C5-C6-C7-C8 -41°, 5.1

**COC[C@H](C)OC(=O)CCC(=O)O**

- 1: C1-O2-C3-C4 177°; O2-C3-C4-C5 51°; C3-C4-O6-C7 -153°; C4-O6-C7-O8 0°; O6-C7-C9-C10 -162°, 0.0
- 2: C1-O2-C3-C4 64°; O2-C3-C4-C5 178°; C3-C4-O6-C7 -147°; C4-O6-C7-O8 -8°; O6-C7-C9-C10 -14°, 0.1
- 3: C1-O2-C3-C4 -178°; O2-C3-C4-C5 -172°; C3-C4-O6-C7 -153°; C4-O6-C7-O8 -2°; O6-C7-C9-C10 -176°, 2.5
- 4: C1-O2-C3-C4 -178°; O2-C3-C4-C5 -174°; C3-C4-O6-C7 -157°; C4-O6-C7-O8 1°; O6-C7-C9-C10 20°, 2.6
- 5: C1-O2-C3-C4 79°; O2-C3-C4-C5 45°; C3-C4-O6-C7 -80°; C4-O6-C7-O8 0°; O6-C7-C9-C10 167°, 2.6